Calculated bond strengths (isolated molecules, 298.15 K, ±0.5 kcal/mol)

O=C(O)CC#CCC(F)(F)F:

bond: radicals formed; bond dissociation enthalpy (kcal/mol)
- C-C: O=[C]O + [CH2]C#CCC(F)(F)F; 79.4
- C-H: O=C(O)[CH]C#CCC(F)(F)F + hydrogen atom ([H]); 85.7
- C-C: [CH2]C#CCC(=O)O + F[C](F)F; 88.1
- C-H: O=C(O)CC#C[CH]C(F)(F)F + hydrogen atom ([H]); 92.0
- C-O: O=[C]CC#CCC(F)(F)F + hydroxyl radical ([OH]); 109.2
- O-H: [O]C(=O)CC#CCC(F)(F)F + hydrogen atom ([H]); 110.0
- C-C: [CH2]C(=O)O + [C]#CCC(F)(F)F; 119.5
- C-C: [C]#CCC(=O)O + [CH2]C(F)(F)F; 126.3
- C-F: O=C(O)CC#CC[C](F)F + fluorine atom ([F]); 127.8

O=C(O)CC#CCCc1ccccc1:

- C-C: [CH2]C#CCC(=O)O + benzyl radical ([CH2]c1ccccc1); 68.0
- C-C: O=[C]O + [CH2]C#CCCc1ccccc1; 80.2
- C-H: O=C(O)[CH]C#CCCc1ccccc1 + hydrogen atom ([H]); 84.1
- C-H: O=C(O)CC#C[CH]Cc1ccccc1 + hydrogen atom ([H]); 89.7
- C-H: O=C(O)CC#CC[CH]c1ccccc1 + hydrogen atom ([H]); 89.9
- C-C: [CH2]CC#CCC(=O)O + phenyl radical ([c]1ccccc1); 104.9
- C-O: O=[C]CC#CCCc1ccccc1 + hydroxyl radical ([OH]); 109.1
- O-H: [O]C(=O)CC#CCCc1ccccc1 + hydrogen atom ([H]); 109.5
- C-H: O=C(O)CC#CCCc1[c]cccc1 + hydrogen atom ([H]); 112.2
- C-H: O=C(O)CC#CCCc1c[c]ccc1 + hydrogen atom ([H]); 112.5
- C-H: O=C(O)CC#CCCc1cc[c]cc1 + hydrogen atom ([H]); 112.7
- C-C: [CH2]C(=O)O + [C]#CCCc1ccccc1; 119.5
- C-C: [C]#CCC(=O)O + [CH2]Cc1ccccc1; 127.3

O=C(O)CC#CCO:

- C-C: O=[C]O + [CH2]C#CCO; 79.3
- C-O: [CH2]C#CCC(=O)O + hydroxyl radical ([OH]); 81.2
- C-H: O=C(O)CC#C[CH]O + hydrogen atom ([H]); 83.7
- C-H: O=C(O)[CH]C#CCO + hydrogen atom ([H]); 85.1
- O-H: [O]CC#CCC(=O)O + hydrogen atom ([H]); 106.4
- C-O: O=[C]CC#CCO + hydroxyl radical ([OH]); 109.1
- O-H: [O]C(=O)CC#CCO + hydrogen atom ([H]); 109.8
- C-C: [CH2]C(=O)O + [C]#CCO; 118.8
- C-C: [C]#CCC(=O)O + [CH2]O; 120.4

O=C(O)CC#CC[N+](=O)[O-]:

- C-N: [CH2]C#CCC(=O)O + O=[N+][O-]; 46.1
- C-C: O=[C]O + [CH2]C#CC[N+](=O)[O-]; 79.8
- C-H: O=C(O)[CH]C#CC[N+](=O)[O-] + hydrogen atom ([H]); 86.1
- C-H: O=C(O)CC#C[CH][N+](=O)[O-] + hydrogen atom ([H]); 87.3
- C-O: O=[C]CC#CC[N+](=O)[O-] + hydroxyl radical ([OH]); 109.3
- O-H: [O]C(=O)CC#CC[N+](=O)[O-] + hydrogen atom ([H]); 110.3
- C-C: [CH2]C(=O)O + [C]#CC[N+](=O)[O-]; 120.8
- C-C: [C]#CCC(=O)O + [CH2][N+](=O)[O-]; 121.6

O=CCC#CCC(F)(F)F:

- C-C: formyl radical ([CH]=O) + [CH2]C#CCC(F)(F)F; 71.1
- C-H: O=C[CH]C#CCC(F)(F)F + hydrogen atom ([H]); 83.1
- C-C: [CH2]C#CCC=O + F[C](F)F; 87.7
- C-H: O=[C]CC#CCC(F)(F)F + hydrogen atom ([H]); 90.1
- C-H: O=CCC#C[CH]C(F)(F)F + hydrogen atom ([H]); 92.0
- C-C: [CH2]C=O + [C]#CCC(F)(F)F; 117.3
- C-C: [C]#CCC=O + [CH2]C(F)(F)F; 125.8
- C-F: O=CCC#CC[C](F)F + fluorine atom ([F]); 127.7

O=CCC#CCC1CC1:

- C-C: formyl radical ([CH]=O) + [CH2]C#CCC1CC1; 70.9
- C-H: O=C[CH]C#CCC1CC1 + hydrogen atom ([H]); 81.6
- C-H: O=CCC#C[CH]C1CC1 + hydrogen atom ([H]); 86.3
- C-C: [CH2]C#CCC=O + [CH]1CC1; 87.6
- C-H: O=[C]CC#CCC1CC1 + hydrogen atom ([H]); 89.6
- C-H: O=CCC#CC[C]1CC1 + hydrogen atom ([H]); 107.0
- C-H: O=CCC#CCC1[CH]C1 + hydrogen atom ([H]); 108.9
- C-C: [CH2]C=O + [C]#CCC1CC1; 116.3
- C-C: [C]#CCC=O + [CH2]C1CC1; 122.4

O=CCC#CCC=O:

- C-C: formyl radical ([CH]=O) + [CH2]C#CCC=O; 70.9
- C-H: O=C[CH]C#CCC=O + hydrogen atom ([H]); 82.8
- C-H: O=[C]CC#CCC=O + hydrogen atom ([H]); 89.8
- C-C: [CH2]C=O + [C]#CCC=O; 116.6

O=CCC#CCO:

- C-C: formyl radical ([CH]=O) + [CH2]C#CCO; 70.9
- C-O: [CH2]C#CCC=O + hydroxyl radical ([OH]); 80.7
- C-H: O=C[CH]C#CCO + hydrogen atom ([H]); 82.5
- C-H: O=CCC#C[CH]O + hydrogen atom ([H]); 83.5
- C-H: O=[C]CC#CCO + hydrogen atom ([H]); 89.9
- O-H: [O]CC#CCC=O + hydrogen atom ([H]); 106.2
- C-C: [CH2]C=O + [C]#CCO; 116.4
- C-C: [C]#CCC=O + [CH2]O; 119.7